Conformers, calculated (isolated molecules, atoms numbered as in the SMILES, hydrogens last, ±0.1 kcal/mol)

**C(=C/c1cccs1)/OCc1ccccc1**

conformer: shape | ΔE (kcal/mol)
1: C1-C2-C3-C4 6°; C2-C1-O8-C9 160°; C1-O8-C9-C10 -69°; O8-C9-C10-C11 154° | 0.00
2: C1-C2-C3-C4 -2°; C2-C1-O8-C9 -164°; C1-O8-C9-C10 71°; O8-C9-C10-C11 31° | 0.05
3: C1-C2-C3-C4 -2°; C2-C1-O8-C9 -178°; C1-O8-C9-C10 173°; O8-C9-C10-C11 -43° | 0.75
4: C1-C2-C3-C4 1°; C2-C1-O8-C9 174°; C1-O8-C9-C10 174°; O8-C9-C10-C11 115° | 0.82
5: C1-C2-C3-C4 0°; C2-C1-O8-C9 176°; C1-O8-C9-C10 177°; O8-C9-C10-C11 -91° | 0.84

**C(=C\c1cccs1)/OCc1ccccc1**

1: C1-C2-C3-C4 175°; C2-C1-O8-C9 -5°; C1-O8-C9-C10 75°; O8-C9-C10-C11 31° | 0.00
2: C1-C2-C3-C4 180°; C2-C1-O8-C9 -1°; C1-O8-C9-C10 -178°; O8-C9-C10-C11 -123° | 0.27
3: C1-C2-C3-C4 3°; C2-C1-O8-C9 -4°; C1-O8-C9-C10 75°; O8-C9-C10-C11 35° | 1.08
4: C1-C2-C3-C4 -170°; C2-C1-O8-C9 -161°; C1-O8-C9-C10 68°; O8-C9-C10-C11 -117° | 1.25
5: C1-C2-C3-C4 1°; C2-C1-O8-C9 0°; C1-O8-C9-C10 180°; O8-C9-C10-C11 89° | 1.28